Conformers, computed (isolated molecules, atoms numbered as in the SMILES, hydrogens last, machine-learned potential, ±0.004 eV)

CC[C@@H]1CCC[C@H](Cl)N1:

conformer,shape,energy above the lowest (eV)
1,C1-C2-C3-C4 59°; C2 on C3 equatorial; Cl8 on C7 equatorial,0.000
2,C1-C2-C3-C4 -174°; C2 on C3 equatorial; Cl8 on C7 equatorial,0.013
3,C1-C2-C3-C4 64°; C2 on C3 equatorial; Cl8 on C7 equatorial,0.054
4,C1-C2-C3-C4 -67°,0.067
5,C1-C2-C3-C4 56°,0.089

CC#Cc1cccc(CC(N)=O)c1:

conformer,shape,energy above the lowest (eV)
1,C7-C8-C9-C10 88°; C8-C9-C10-N11 11°; C9-C10-N11-H22 -5°,0.000
2,C7-C8-C9-C10 87°; C8-C9-C10-N11 6°; C9-C10-N11-H22 -1°,0.000
3,C7-C8-C9-C10 -85°; C8-C9-C10-N11 -12°; C9-C10-N11-H22 5°,0.000
4,C7-C8-C9-C10 -86°; C8-C9-C10-N11 -1°; C9-C10-N11-H22 -2°,0.000
5,C7-C8-C9-C10 94°; C8-C9-C10-N11 -13°; C9-C10-N11-H22 7°,0.002

CCc1ccccc1OC(=O)c1cccc2nsnc12:

conformer,shape,energy above the lowest (eV)
1,C1-C2-C3-C4 99°; C7-C8-O9-C10 -68°; C8-O9-C10-O11 6°; O9-C10-C12-C13 -162°,0.000
2,C1-C2-C3-C4 94°; C7-C8-O9-C10 65°; C8-O9-C10-O11 -2°; O9-C10-C12-C13 157°,0.005
3,C1-C2-C3-C4 5°; C7-C8-O9-C10 74°; C8-O9-C10-O11 -3°; O9-C10-C12-C13 159°,0.045
4,C1-C2-C3-C4 99°; C7-C8-O9-C10 -70°; C8-O9-C10-O11 1°; O9-C10-C12-C13 21°,0.064
5,C1-C2-C3-C4 8°; C7-C8-O9-C10 102°; C8-O9-C10-O11 -4°; O9-C10-C12-C13 -18°,0.080

CC(C)(C)c1ccc(NO)nc1:

conformer,shape,energy above the lowest (eV)
1,C1-C2-C5-C6 -179°; C7-C8-N9-O10 -32°; C8-N9-O10-H25 126°,0.000
2,C1-C2-C5-C6 1°; C7-C8-N9-O10 168°; C8-N9-O10-H25 8°; hydrogen bond O10-H···N11 1.90 Å,0.060
3,C1-C2-C5-C6 2°; C7-C8-N9-O10 31°; C8-N9-O10-H25 56°,0.119

CN(c1ccccc1C=O)c1c[nH]cc1NO:

conformer,shape,energy above the lowest (eV)
1,C1-N2-C3-C4 -13°; C7-C8-C9-O10 -19°; C1-N2-C11-C12 114°; C14-C15-N16-O17 105°; C15-N16-O17-H30 118°,0.000
2,C1-N2-C3-C4 -10°; C7-C8-C9-O10 -20°; C1-N2-C11-C12 111°; C14-C15-N16-O17 22°; C15-N16-O17-H30 -125°,0.003
3,C1-N2-C3-C4 9°; C7-C8-C9-O10 21°; C1-N2-C11-C12 78°; C14-C15-N16-O17 -121°; C15-N16-O17-H30 -119°,0.015
4,C1-N2-C3-C4 109°; C7-C8-C9-O10 -15°; C1-N2-C11-C12 -8°; C14-C15-N16-O17 -10°; C15-N16-O17-H30 122°,0.039
5,C1-N2-C3-C4 109°; C7-C8-C9-O10 -15°; C1-N2-C11-C12 -11°; C14-C15-N16-O17 25°; C15-N16-O17-H30 -127°,0.053

c1ccc(CNc2scc3ccccc23)cc1:

conformer,shape,energy above the lowest (eV)
1,C3-C4-C5-N6 83°; C4-C5-N6-C7 60°; C5-N6-C7-S8 -101°,0.000
2,C3-C4-C5-N6 -87°; C4-C5-N6-C7 -64°; C5-N6-C7-S8 100°,0.000
3,C3-C4-C5-N6 -80°; C4-C5-N6-C7 -68°; C5-N6-C7-S8 -79°,0.014
4,C3-C4-C5-N6 75°; C4-C5-N6-C7 176°; C5-N6-C7-S8 17°,0.023
5,C3-C4-C5-N6 -108°; C4-C5-N6-C7 66°; C5-N6-C7-S8 37°,0.058